Enthalpies of isomers, computed (gas phase, 298.15 K, machine-learned potential, ±0.5 kcal/mol)

C7H10S3:

| isomer | enthalpy above the lowest of these (kcal/mol) |
| --- | --- |
| CSCSCc1cccs1 | 9.3 |
| CCSSCc1cccs1 | 0.0 |

C7H7F3O2:

| isomer | enthalpy above the lowest of these (kcal/mol) |
| --- | --- |
| OCCc1ccc(C(F)(F)F)o1 | 0.0 |
| CCc1cc(OC(F)(F)F)co1 | 0.6 |

C3H8BBrO3:

| isomer | enthalpy above the lowest of these (kcal/mol) |
| --- | --- |
| OB(O)CC[C@@H](O)Br | 0.0 |
| CO[C@@H](Br)CB(O)O | 5.7 |